## Conformers, calculated (isolated molecules, atoms numbered as in the SMILES, hydrogens last, ±0.1 kcal/mol)

### CC(=O)COC(=O)OCc1ccc(C#N)cc1

conformer	shape	ΔE (kcal/mol)
1	C1-C2-C4-O5 -6°; C2-C4-O5-C6 -76°; C4-O5-C6-O7 -1°; O5-C6-O8-C9 -172°; C6-O8-C9-C10 76°	0.00
2	C1-C2-C4-O5 175°; C2-C4-O5-C6 -72°; C4-O5-C6-O7 -7°; O5-C6-O8-C9 177°; C6-O8-C9-C10 -80°	0.09
3	C1-C2-C4-O5 -4°; C2-C4-O5-C6 -79°; C4-O5-C6-O7 1°; O5-C6-O8-C9 177°; C6-O8-C9-C10 -83°	0.54
4	C1-C2-C4-O5 -174°; C2-C4-O5-C6 71°; C4-O5-C6-O7 9°; O5-C6-O8-C9 -180°; C6-O8-C9-C10 -173°	0.78

### CC(=O)COC(=O)OCc1ccc([N+](=O)[O-])cc1

conformer	shape	ΔE (kcal/mol)
1	C1-C2-C4-O5 173°; C2-C4-O5-C6 -70°; C4-O5-C6-O7 -11°; O5-C6-O8-C9 -177°; C6-O8-C9-C10 78°	0.00
2	C1-C2-C4-O5 174°; C2-C4-O5-C6 -69°; C4-O5-C6-O7 -10°; O5-C6-O8-C9 -175°; C6-O8-C9-C10 73°	0.60
3	C1-C2-C4-O5 -3°; C2-C4-O5-C6 -81°; C4-O5-C6-O7 1°; O5-C6-O8-C9 177°; C6-O8-C9-C10 -83°	1.09
4	C1-C2-C4-O5 -8°; C2-C4-O5-C6 -78°; C4-O5-C6-O7 2°; O5-C6-O8-C9 177°; C6-O8-C9-C10 -83°	1.13
5	C1-C2-C4-O5 -176°; C2-C4-O5-C6 72°; C4-O5-C6-O7 8°; O5-C6-O8-C9 180°; C6-O8-C9-C10 -180°	1.20

### CC(=O)NCOC(=O)OCBr

conformer	shape	ΔE (kcal/mol)
1	C1-C2-N4-C5 -14°; C2-N4-C5-O6 -75°; N4-C5-O6-C7 -71°; C5-O6-C7-O8 -2°; O6-C7-O9-C10 177°	0.00
2	C1-C2-N4-C5 -12°; C2-N4-C5-O6 -76°; N4-C5-O6-C7 -71°; C5-O6-C7-O8 -2°; O6-C7-O9-C10 -175°	0.19
3	C1-C2-N4-C5 173°; C2-N4-C5-O6 -86°; N4-C5-O6-C7 178°; C5-O6-C7-O8 2°; O6-C7-O9-C10 -176°	0.48
4	C1-C2-N4-C5 174°; C2-N4-C5-O6 -81°; N4-C5-O6-C7 -174°; C5-O6-C7-O8 1°; O6-C7-O9-C10 -2°	3.03
5	C1-C2-N4-C5 -13°; C2-N4-C5-O6 -76°; N4-C5-O6-C7 -179°; C5-O6-C7-O8 0°; O6-C7-O9-C10 -180°	4.32

### CC(=O)NCOC(=O)OCOC(C)=O

conformer	shape	ΔE (kcal/mol)
1	C1-C2-N4-C5 175°; C2-N4-C5-O6 -91°; N4-C5-O6-C7 -69°; C5-O6-C7-O8 1°; O6-C7-O9-C10 177°	0.00
2	C1-C2-N4-C5 177°; C2-N4-C5-O6 -92°; N4-C5-O6-C7 -69°; C5-O6-C7-O8 1°; O6-C7-O9-C10 -177°	0.01
3	C1-C2-N4-C5 -176°; C2-N4-C5-O6 86°; N4-C5-O6-C7 -173°; C5-O6-C7-O8 -2°; O6-C7-O9-C10 -174°	1.57
4	C1-C2-N4-C5 -13°; C2-N4-C5-O6 -76°; N4-C5-O6-C7 -71°; C5-O6-C7-O8 -2°; O6-C7-O9-C10 -176°	1.65
5	C1-C2-N4-C5 -13°; C2-N4-C5-O6 -76°; N4-C5-O6-C7 179°; C5-O6-C7-O8 0°; O6-C7-O9-C10 -177°	3.77

### CC(=O)NCOC(=O)OCS

conformer	shape	ΔE (kcal/mol)
1	C1-C2-N4-C5 175°; C2-N4-C5-O6 -93°; N4-C5-O6-C7 -68°; C5-O6-C7-O8 1°; O6-C7-O9-C10 179°	0.00
2	C1-C2-N4-C5 -14°; C2-N4-C5-O6 -74°; N4-C5-O6-C7 -71°; C5-O6-C7-O8 -2°; O6-C7-O9-C10 178°	1.61
3	C1-C2-N4-C5 -173°; C2-N4-C5-O6 88°; N4-C5-O6-C7 -179°; C5-O6-C7-O8 -1°; O6-C7-O9-C10 178°	2.33
4	C1-C2-N4-C5 -178°; C2-N4-C5-O6 -180°; N4-C5-O6-C7 178°; C5-O6-C7-O8 0°; O6-C7-O9-C10 177°	5.56
5	C1-C2-N4-C5 170°; C2-N4-C5-O6 -88°; N4-C5-O6-C7 176°; C5-O6-C7-O8 179°; O6-C7-O9-C10 -180°	7.20

### CC(=O)NCOC(=O)OC[S@](C)=O

conformer	shape	ΔE (kcal/mol)
1	C1-C2-N4-C5 167°; C2-N4-C5-O6 -74°; N4-C5-O6-C7 -69°; C5-O6-C7-O8 -11°; O6-C7-O9-C10 -19°	0.00
2	C1-C2-N4-C5 -176°; C2-N4-C5-O6 91°; N4-C5-O6-C7 68°; C5-O6-C7-O8 -4°; O6-C7-O9-C10 -168°	0.30
3	C1-C2-N4-C5 -177°; C2-N4-C5-O6 90°; N4-C5-O6-C7 69°; C5-O6-C7-O8 -3°; O6-C7-O9-C10 -167°	0.30
4	C1-C2-N4-C5 -173°; C2-N4-C5-O6 90°; N4-C5-O6-C7 68°; C5-O6-C7-O8 -2°; O6-C7-O9-C10 -179°	1.28